Relaxed molecules, computed positions (bohr). Atoms in no particular order

atom x y z
C1 1.485 4.908 -1.450
H2 1.395 6.534 -2.711
H3 -0.707 2.510 -4.019
C4 -0.200 0.916 2.291
H5 -2.064 -9.282 1.253
C6 -3.139 3.332 -0.751
H7 1.190 -9.421 0.555
H8 -3.299 4.750 0.712
C9 -0.515 -8.292 0.327
C10 -0.646 3.118 -2.065
H11 4.359 3.263 -3.422
H12 -1.990 -0.690 -0.993
C13 0.117 -3.696 2.302
C14 -1.439 1.103 -0.185
H15 1.241 5.651 0.458
C16 -0.172 -5.780 1.408
N17 4.017 3.828 -1.628
H18 1.380 -1.209 5.237
H19 -0.941 -8.173 -1.682
C20 0.488 -1.264 3.398
H21 4.113 2.254 -0.544
H22 -4.851 2.981 -1.801
H23 0.176 2.654 3.303

Bonds of each atom but hydrogen, with their lengths:
C1: H2 2.060, C10 2.850, H15 2.062, N17 2.758
C4: C14 2.775, C20 2.540, H23 2.046
C6: H8 2.044, C10 2.826, C14 2.860, H22 2.039
C9: H5 2.058, H7 2.058, C16 2.756, H19 2.057
C10: C1 2.850, H3 2.047, C6 2.826, C14 2.868
C13: C16 2.286, C20 2.693
C14: C4 2.775, C6 2.860, C10 2.868, H12 2.042
C16: C9 2.756, C13 2.286
N17: C1 2.758, H11 1.912, H21 1.914
C20: C4 2.540, C13 2.693, H18 2.045

Double bond: C4=C20
Triple bond: C13#C16

SMILES: CC#C/C=C\[C@H]1C[C@H]1CN

Atoms in the order of the SMILES: C9, C16, C13, C20, C4, C14, C6, C10, C1, N17


atom x y z
Cl1 1.665 7.448 6.418
C2 0.377 1.522 0.423
C3 1.486 5.805 1.590
H4 2.033 7.705 1.081
C5 -1.913 -4.512 -3.027
C6 0.062 0.942 2.974
C7 0.461 2.756 4.835
H8 1.346 4.417 -2.218
H9 -1.410 -7.747 -5.296
H10 0.229 2.302 6.810
H11 0.336 -1.326 -5.024
H12 -0.480 -0.938 3.552
C13 -0.778 -6.657 -3.690
C14 -1.135 -2.920 -0.827
H15 0.239 -3.940 0.331
C16 1.097 3.977 -0.242
H17 -2.770 -2.557 0.381
C18 0.002 -0.397 -1.592
H19 0.814 -7.382 -2.630
C20 1.166 5.175 4.122
N21 0.674 0.156 -3.843
H22 -3.499 -3.831 -4.133

Bonds of each atom but hydrogen, with their lengths:
Cl1: C20 3.269
C2: C6 2.635, C16 2.643, C18 2.808
C3: H4 2.042, C16 2.617, C20 2.629
C5: C13 2.516, C14 2.825, H22 2.050
C6: C2 2.635, C7 2.629, H12 2.040
C7: C6 2.629, H10 2.040, C20 2.619
C13: C5 2.516, H9 2.041, H19 2.045
C14: C5 2.825, H15 2.066, H17 2.065, C18 2.871
C16: C2 2.643, C3 2.617, H8 2.040
C18: C2 2.808, C14 2.871, N21 2.413
C20: Cl1 3.269, C3 2.629, C7 2.619
N21: H11 1.925, C18 2.413

Double bonds: C5=C13, C18=N21
Aromatic bonds: C2:C6, C2:C16, C3:C16, C3:C20, C6:C7, C7:C20

SMILES: C=CCC(=N)c1ccc(Cl)cc1

Atoms in the order of the SMILES: C13, C5, C14, C18, N21, C2, C16, C3, C20, Cl1, C7, C6


atom x y z
O1 2.745 -1.752 2.500
C2 1.081 1.618 -0.729
C3 6.176 0.800 0.100
H4 -2.919 -0.232 7.524
C5 -2.539 0.390 3.553
O6 -2.319 2.663 3.752
H7 -2.736 2.462 -1.271
C8 -1.440 0.843 -5.996
H9 6.577 1.591 -1.753
H10 1.794 2.580 -2.402
C11 -2.690 -1.329 5.805
O12 3.355 -2.590 -2.065
C13 -1.641 0.718 -1.177
H14 -1.765 -2.716 1.096
C15 -2.690 -0.876 0.989
O16 -0.859 3.052 -5.996
H17 6.094 2.256 1.544
H18 -1.626 -0.192 -7.799
C19 -1.973 -0.690 -3.670
H20 1.127 2.906 0.876
H21 -0.941 -2.414 5.887
S22 3.263 -0.822 -0.002
H23 -0.791 -2.381 -3.752
H24 -4.242 -2.667 5.596
H25 -3.927 -1.355 -3.847
H26 -4.695 -1.251 0.638
H27 7.581 -0.617 0.593

Bonds of each atom but hydrogen, with their lengths:
O1: S22 2.719
C2: H10 2.057, C13 2.902, H20 2.058, S22 3.353
C3: H9 2.054, H17 2.052, S22 3.336, H27 2.055
C5: O6 2.292, C11 2.837, C15 2.864
O6: C5 2.292
C8: O16 2.284, H18 2.087, C19 2.836
C11: H4 2.052, C5 2.837, H21 2.060, H24 2.060
O12: S22 2.719
C13: C2 2.902, H7 2.061, C15 2.887, C19 2.882
C15: C5 2.864, C13 2.887, H14 2.062, H26 2.070
O16: C8 2.284
C19: C8 2.836, C13 2.882, H23 2.065, H25 2.072
S22: O1 2.719, C2 3.353, C3 3.336, O12 2.719

Double bonds: O1=S22, C5=O6, C8=O16, O12=S22

SMILES: CC(=O)C[C@H](CC=O)CS(C)(=O)=O

Atoms in the order of the SMILES: C11, C5, O6, C15, C13, C19, C8, O16, C2, S22, C3, O1, O12


atom x y z
H1 0.041 -2.703 -2.749
H2 -4.400 0.271 3.858
C3 0.828 0.958 3.446
H4 0.340 2.150 5.059
C5 -4.905 -2.708 1.233
H6 2.976 -2.427 -4.302
H7 -6.474 -2.014 0.118
H8 2.847 0.569 3.571
H9 6.623 2.065 -2.759
H10 2.885 -3.119 -1.051
H11 1.980 2.805 -6.342
H12 0.114 -2.908 2.311
Si13 2.086 1.446 -1.885
H14 -1.094 2.795 -5.017
H15 6.168 1.367 0.463
H16 1.006 5.279 -4.327
H17 5.502 4.424 -0.692
C18 5.398 2.413 -1.138
H19 -2.974 -5.946 2.560
C20 1.978 -2.023 -2.543
C21 -2.636 1.406 0.525
C22 -4.519 -5.185 1.460
H23 -5.761 -6.524 0.549
C24 0.881 3.247 -4.653
C25 0.048 2.254 0.966
H26 0.088 4.318 1.060
C27 -0.749 -1.477 3.515
O28 -4.080 2.234 -1.041
C29 -3.290 -0.703 2.398
H30 -0.910 -2.262 5.409

Bonds of each atom but hydrogen, with their lengths:
C3: H4 2.064, H8 2.060, C25 2.905, C27 2.902
C5: H7 2.046, C22 2.517, C29 2.826
Si13: C18 3.530, C20 3.533, C24 3.515, C25 3.596
C18: H9 2.061, Si13 3.530, H15 2.062, H17 2.062
C20: H1 2.063, H6 2.062, H10 2.062, Si13 3.533
C21: C25 2.849, O28 2.285, C29 2.895
C22: C5 2.517, H19 2.044, H23 2.041
C24: H11 2.063, Si13 3.515, H14 2.059, H16 2.062
C25: C3 2.905, Si13 3.596, C21 2.849, H26 2.067
C27: C3 2.902, H12 2.060, C29 2.882, H30 2.057
O28: C21 2.285
C29: H2 2.077, C5 2.826, C21 2.895, C27 2.882

Double bonds: C5=C22, C21=O28

SMILES: C=C[C@H]1CC[C@@H]([Si](C)(C)C)C1=O

Atoms in the order of the SMILES: C22, C5, C29, C27, C3, C25, Si13, C24, C18, C20, C21, O28


atom x y z
H1 4.801 -0.378 5.708
H2 -4.120 -3.598 1.784
H3 -4.851 -3.189 -1.484
S4 2.092 1.844 -1.955
C5 3.400 -1.870 5.917
O6 3.712 0.067 -3.389
O7 -4.588 0.067 0.645
H8 2.241 -1.448 7.561
H9 -0.331 -3.746 -1.792
H10 2.914 5.446 -4.393
H11 4.390 -3.640 6.254
C12 -0.952 -2.239 -0.539
H13 -1.561 0.078 -3.866
C14 1.847 -2.044 3.646
C15 1.219 4.320 -4.095
C16 -3.047 1.753 -0.492
H17 -0.270 5.448 -3.237
O18 -3.362 3.987 -0.360
C19 0.600 -2.181 1.745
C20 -0.986 0.323 -1.895
C21 -3.767 -2.468 0.112
H22 0.617 3.474 -5.870

Bonds of each atom but hydrogen, with their lengths:
S4: O6 2.800, C15 3.387, C20 3.434
C5: H1 2.057, H8 2.055, H11 2.056, C14 2.757
O6: S4 2.800
O7: C16 2.551, C21 2.717
C12: H9 2.056, C19 2.762, C20 2.899, C21 2.898
C14: C5 2.757, C19 2.278
C15: S4 3.387, H10 2.057, H17 2.056, H22 2.056
C16: O7 2.551, O18 2.260, C20 2.874
O18: C16 2.260
C19: C12 2.762, C14 2.278
C20: S4 3.434, C12 2.899, H13 2.068, C16 2.874
C21: H2 2.049, H3 2.060, O7 2.717, C12 2.898

Double bonds: S4=O6, C16=O18
Triple bond: C14#C19

SMILES: CC#C[C@H]1COC(=O)[C@H]1[S@](C)=O

Atoms in the order of the SMILES: C5, C14, C19, C12, C21, O7, C16, O18, C20, S4, C15, O6


atom x y z
C1 3.813 6.566 2.662
C2 -3.185 -7.124 -3.520
C3 -0.736 -4.263 -0.630
H4 -1.294 -3.998 1.343
H5 -1.464 9.393 0.420
H6 -2.070 1.397 -2.747
C7 -0.139 7.907 0.881
C8 -1.158 0.061 -1.501
H9 -1.391 -10.833 -0.857
C10 0.922 3.452 0.939
C11 -1.637 -6.771 -1.556
H12 -3.734 -9.020 -4.052
H13 -3.908 -5.560 -4.608
C14 3.202 4.071 2.120
H15 -2.571 4.980 -0.476
O16 -1.776 -2.337 -2.155
H17 5.589 6.998 3.576
H18 2.615 10.438 2.460
H19 4.511 2.576 2.605
O20 0.692 -8.847 1.650
H21 1.330 -4.200 -0.692
C22 -0.713 -8.991 -0.152
C23 -0.755 5.412 0.354
H24 1.340 -0.596 1.525
C25 2.149 8.498 2.034
C26 0.374 0.790 0.377

Bonds of each atom but hydrogen, with their lengths:
C1: C14 2.625, H17 2.044, C25 2.626
C2: C11 2.526, H12 2.044, H13 2.038
C3: H4 2.067, C11 2.821, O16 2.668, H21 2.068
C7: H5 2.044, C23 2.623, C25 2.629
C8: H6 2.042, O16 2.561, C26 2.531
C10: C14 2.641, C23 2.645, C26 2.775
C11: C2 2.526, C3 2.821, C22 2.784
C14: C1 2.625, C10 2.641, H19 2.045
O16: C3 2.668, C8 2.561
O20: C22 2.290
C22: H9 2.086, C11 2.784, O20 2.290
C23: C7 2.623, C10 2.645, H15 2.043
C25: C1 2.626, C7 2.629, H18 2.040
C26: C8 2.531, C10 2.775, H24 2.043

Double bonds: C2=C11, C8=C26, O20=C22
Aromatic bonds: C1:C14, C1:C25, C7:C23, C7:C25, C10:C14, C10:C23

SMILES: C=C(C=O)CO/C=C/c1ccccc1

Atoms in the order of the SMILES: C2, C11, C22, O20, C3, O16, C8, C26, C10, C14, C1, C25, C7, C23